## Reaction energies (computed, gas phase, 298.15 K, machine-learned potential, ±0.7 kcal/mol)

{"reaction": "O=C(O)CNCC(F)(F)F + CO (methanol) → COC(=O)CNCC(F)(F)F + O (water)", "heat_of_reaction_kcal_per_mol": -5.1}
{"reaction": "O=C(O)CNCC(F)(F)F + ClCl (chlorine) → O=C(O)CNC(Cl)C(F)(F)F + Cl (hydrogen chloride)", "heat_of_reaction_kcal_per_mol": -29.0}
{"reaction": "O=C(O)CNCC(F)(F)F + CN (methylamine) → CNC(=O)CNCC(F)(F)F + O (water)", "heat_of_reaction_kcal_per_mol": -8.5}
{"reaction": "O=C(O)CNCC(F)(F)F + ClCl (chlorine) → O=C(O)C(Cl)NCC(F)(F)F + Cl (hydrogen chloride)", "heat_of_reaction_kcal_per_mol": -30.3}
{"reaction": "O=C(O)CNCC(F)(F)F + C (methane) → CC(F)(F)F + CNCC(=O)O", "heat_of_reaction_kcal_per_mol": 1.3}
{"reaction": "O=C(O)CNCC(F)(F)F + C (methane) → CC(=O)O (acetic acid) + CNCC(F)(F)F", "heat_of_reaction_kcal_per_mol": 3.0}
{"reaction": "O=C(O)CNCC(F)(F)F → CNCC(F)(F)F + O=C=O (carbon dioxide)", "heat_of_reaction_kcal_per_mol": -6.1}
{"reaction": "CC(=O)CN(C)C(=O)CCN + [H][H] (hydrogen) → CC(O)CN(C)C(=O)CCN", "heat_of_reaction_kcal_per_mol": -15.2}
{"reaction": "CC(=O)CN(C)C(=O)CCN + ClCl (chlorine) → CC(=O)CN(C)C(=O)C(Cl)CN + Cl (hydrogen chloride)", "heat_of_reaction_kcal_per_mol": -27.8}
{"reaction": "CC(=O)CN(C)C(=O)CCN + CO (methanol) → COC(C)(O)CN(C)C(=O)CCN", "heat_of_reaction_kcal_per_mol": -7.4}
{"reaction": "CC(=O)CN(C)C(=O)CCN + O (water) → CNCC(C)=O + NCCC(=O)O", "heat_of_reaction_kcal_per_mol": 6.3}
{"reaction": "CC(=O)CN(C)C(=O)CCN + NO (hydroxylamine) → CC(CN(C)C(=O)CCN)=NO + O (water)", "heat_of_reaction_kcal_per_mol": -10.9}
{"reaction": "CC(=O)CN(C)C(=O)CCN + ClCl (chlorine) → CC(=O)CN(CCl)C(=O)CCN + Cl (hydrogen chloride)", "heat_of_reaction_kcal_per_mol": -28.9}
{"reaction": "CC(=O)CN(C)C(=O)CCN + O (water) → CN(CC(C)(O)O)C(=O)CCN", "heat_of_reaction_kcal_per_mol": -8.3}
{"reaction": "CC(=O)CN(C)C(=O)CCN + C (methane) → CCC(=O)N(C)CC(C)=O + CN (methylamine)", "heat_of_reaction_kcal_per_mol": 6.3}
{"reaction": "CCCCCCCSC + OO (hydrogen peroxide) → CCCCCCCS(C)=O + O (water)", "heat_of_reaction_kcal_per_mol": -52.7}
{"reaction": "CCCCCCCSC + ClCl (chlorine) → CCC(Cl)CCCCSC + Cl (hydrogen chloride)", "heat_of_reaction_kcal_per_mol": -32.2}
{"reaction": "CCCCCCCSC + ClCl (chlorine) → CCCC(Cl)CCCSC + Cl (hydrogen chloride)", "heat_of_reaction_kcal_per_mol": -32.2}
{"reaction": "CCCCCCCSC + C (methane) → CCC (propane) + CCCCCSC", "heat_of_reaction_kcal_per_mol": 2.1}
{"reaction": "NCCC(Cc1ccccc1)N=O + C (methane) → CCCN + O=NCCc1ccccc1", "heat_of_reaction_kcal_per_mol": 6.0}
{"reaction": "NCCC(Cc1ccccc1)N=O + ClCl (chlorine) → NCCC(Cc1cccc(Cl)c1)N=O + Cl (hydrogen chloride)", "heat_of_reaction_kcal_per_mol": -29.2}
{"reaction": "NCCC(Cc1ccccc1)N=O + ClCl (chlorine) → NCC(Cl)C(Cc1ccccc1)N=O + Cl (hydrogen chloride)", "heat_of_reaction_kcal_per_mol": -30.1}
{"reaction": "NCCC(Cc1ccccc1)N=O + C (methane) → CCc1ccccc1 (ethylbenzene) + NCCCN=O", "heat_of_reaction_kcal_per_mol": 5.9}
{"reaction": "NCCC(Cc1ccccc1)N=O + ClCl (chlorine) → NCCC(Cc1ccccc1Cl)N=O + Cl (hydrogen chloride)", "heat_of_reaction_kcal_per_mol": -29.8}
{"reaction": "NCCC(Cc1ccccc1)N=O + O[N+](=O)[O-] (nitric acid) → NCCC(Cc1ccccc1[N+](=O)[O-])N=O + O (water)", "heat_of_reaction_kcal_per_mol": -28.5}
{"reaction": "NCCC(Cc1ccccc1)N=O + O[N+](=O)[O-] (nitric acid) → NCCC(Cc1ccc([N+](=O)[O-])cc1)N=O + O (water)", "heat_of_reaction_kcal_per_mol": -30.0}
{"reaction": "NCCC(Cc1ccccc1)N=O + ClCl (chlorine) → NCCC(N=O)C(Cl)c1ccccc1 + Cl (hydrogen chloride)", "heat_of_reaction_kcal_per_mol": -27.8}